**Conformers (computed, isolated molecules, atoms numbered as in the SMILES, hydrogens last, machine-learned potential, ±0.1 kcal/mol)**

CC(=O)Nc1cccc(N)c1:

conformer,shape,relative energy (kcal/mol)
1,C1-C2-N4-C5 176°; C2-N4-C5-C6 -174°; C8-C9-N10-H19 28°,0.00
2,C1-C2-N4-C5 177°; C2-N4-C5-C6 4°; C8-C9-N10-H19 -154°,0.94
3,C1-C2-N4-C5 -3°; C2-N4-C5-C6 -134°; C8-C9-N10-H19 156°,2.83
4,C1-C2-N4-C5 0°; C2-N4-C5-C6 -3°; C8-C9-N10-H19 26°,3.93

CC(=O)CNC(=O)Nc1ccco1:

conformer,shape,relative energy (kcal/mol)
1,C1-C2-C4-N5 -177°; C2-C4-N5-C6 -166°; C4-N5-C6-O7 -6°; N5-C6-N8-C9 17°; C6-N8-C9-C10 118°,0.00
2,C1-C2-C4-N5 -174°; C2-C4-N5-C6 -154°; C4-N5-C6-O7 -11°; N5-C6-N8-C9 178°; C6-N8-C9-C10 1°,0.35
3,C1-C2-C4-N5 -163°; C2-C4-N5-C6 73°; C4-N5-C6-O7 13°; N5-C6-N8-C9 -15°; C6-N8-C9-C10 -122°,1.13
4,C1-C2-C4-N5 -164°; C2-C4-N5-C6 79°; C4-N5-C6-O7 14°; N5-C6-N8-C9 -179°; C6-N8-C9-C10 -2°,1.25

C=C[C@@H](O)[C@@]12CC[C@@H](Cl)[C@H]1[C@H](F)[C@@H](Cl)[C@@H]2NC(C)=O:

conformer,shape,relative energy (kcal/mol)
1,C1-C2-C3-O4 107°; C2-C3-O4-H24 -44°; C2-C3-C5-C6 63°; C13-C15-N16-C17 162°; C15-N16-C17-C18 -177°,0.00
2,C1-C2-C3-O4 106°; C2-C3-O4-H24 -45°; C2-C3-C5-C6 62°; C13-C15-N16-C17 163°; C15-N16-C17-C18 -179°,0.03
3,C1-C2-C3-O4 107°; C2-C3-O4-H24 -46°; C2-C3-C5-C6 62°; C13-C15-N16-C17 163°; C15-N16-C17-C18 -177°,0.25
4,C1-C2-C3-O4 -9°; C2-C3-O4-H24 -64°; C2-C3-C5-C6 69°; C13-C15-N16-C17 -54°; C15-N16-C17-C18 172°,0.38
5,C1-C2-C3-O4 116°; C2-C3-O4-H24 -56°; C2-C3-C5-C6 66°; C13-C15-N16-C17 -53°; C15-N16-C17-C18 170°,0.74